**Vibrations, computed (isolated molecules, harmonic)**

**NCNC[C@H]1CNCOC1, C6H15N3O**

Frequencies (harmonic, cm-1): 45, 70, 97, 162, 190, 249, 263, 336, 360, 396, 449, 468, 485, 564, 656, 744, 799, 822, 881, 889, 905, 932, 964, 991, 1036, 1063, 1088, 1103, 1114, 1154, 1163, 1173, 1190, 1225, 1240, 1301, 1314, 1330, 1350, 1362, 1373, 1392, 1401, 1412, 1416, 1422, 1486, 1488, 1501, 1502, 1506, 1512, 1519, 1664, 2945, 2960, 3002, 3006, 3016, 3031, 3060, 3085, 3114, 3136, 3138, 3508, 3512, 3518, 3603
Zero-point energy: 143.2 kcal/mol
Entropy at 298.15 K (vibrations below 60 cm^-1 counted as 60): 418.3 J/(mol K)
Rotational constants (GHz): 3.607, 0.570, 0.513

**CS(=O)(=O)/C=C\C(=O)OO, C4H6O5S**

Frequencies (harmonic, cm-1): 59, 81, 88, 147, 197, 215, 260, 290, 340, 365, 409, 431, 483, 538, 574, 611, 694, 736, 794, 858, 910, 969, 981, 985, 986, 1154, 1182, 1274, 1354, 1365, 1393, 1458, 1465, 1502, 1663, 1814, 3060, 3164, 3182, 3186, 3207, 3531
Zero-point energy: 68.6 kcal/mol
Entropy at 298.15 K (vibrations below 60 cm^-1 counted as 60): 423.5 J/(mol K)
Rotational constants (GHz): 2.214, 0.813, 0.732